Computed positions (pm), relaxed molecules. Atoms in the order of the SMILES, hydrogens last

C[S@@](=O)[C@@H]1C(=O)NC(=O)[C@@H]1c1ccncc1

Bonds of each atom but hydrogen, with their lengths:
C1: S2 179.2, H17 108.9, H18 108.6, H19 108.8
S2: C1 179.2, O3 148.2, C4 183.9
O3: S2 148.2
C4: S2 183.9, C5 151.9, C10 154.4, H20 108.8
C5: C4 151.9, O6 120.5, N7 137.6
O6: C5 120.5
N7: C5 137.6, C8 138.7, H21 100.7
C8: N7 138.7, O9 119.9, C10 152.6
O9: C8 119.9
C10: C4 154.4, C8 152.6, C11 150.5, H22 109.4
C11: C10 150.5, C12 139.1, C16 139.1
C12: C11 139.1, C13 139.1, H23 107.9
C13: C12 139.1, N14 133.5, H24 108.2
N14: C13 133.5, C15 133.5
C15: N14 133.5, C16 139.0, H25 108.2
C16: C11 139.1, C15 139.0, H26 108.2

Double bonds: S2=O3, C5=O6, C8=O9
Aromatic bonds: C11:C12, C11:C16, C12:C13, C13:N14, N14:C15, C15:C16

26
C[S@@](=O)[C@@H]1C(=O)NC(=O)[C@@H]1c1ccncc1
C 88.5 -296.3 125.3
S 81.5 -120.2 92.8
O 209.3 -81.8 28.4
C -42.0 -124.6 -43.4
C 19.3 -197.3 -161.9
O 31.4 -316.3 -176.4
N 62.8 -100.6 -249.6
C 30.0 29.3 -213.8
O 66.2 128.3 -270.9
C -66.2 18.6 -95.8
C -59.9 130.3 4.8
C 57.1 200.2 32.6
C 53.8 298.7 130.8
N -55.0 331.1 201.0
C -166.8 263.8 172.9
C -174.2 163.9 76.6
H -8.4 -329.0 162.8
H 116.2 -350.3 35.3
H 164.0 -307.8 202.8
H -130.9 -175.0 -6.0
H 119.4 -122.1 -330.1
H -165.8 19.5 -141.1
H 149.1 178.6 -19.4
H 143.7 354.3 154.1
H -254.6 291.1 229.9
H -268.3 113.7 58.1

CC(=O)C[C@@H](CO)c1ccncc1

Bonds of each atom but hydrogen, with their lengths:
C1: C2 150.1, H14 109.0, H15 108.5, H16 109.1
C2: C1 150.1, O3 121.7, C4 151.2
O3: C2 121.7
C4: C2 151.2, C5 154.3, H17 109.0, H18 109.0
C5: C4 154.3, C6 153.7, C8 150.7, H19 109.5
C6: C5 153.7, O7 141.2, H20 109.2, H21 108.9
O7: C6 141.2, H22 96.4
C8: C5 150.7, C9 139.2, C13 139.5
C9: C8 139.2, C10 139.0, H23 108.2
C10: C9 139.0, N11 133.4, H24 108.2
N11: C10 133.4, C12 133.6
C12: N11 133.6, C13 138.9, H25 108.3
C13: C8 139.5, C12 138.9, H26 108.1

Double bond: C2=O3
Aromatic bonds: C8:C9, C8:C13, C9:C10, C10:N11, N11:C12, C12:C13

26
CC(=O)C[C@@H](CO)c1ccncc1
C -35.1 -92.4 343.1
C 34.2 -133.1 216.3
O 138.9 -195.1 217.8
C -29.3 -91.9 85.4
C 37.6 33.9 26.1
C 189.8 16.7 13.1
O 228.0 -108.4 -40.2
C -29.5 67.4 -104.6
C -121.8 171.3 -113.2
C -183.5 198.1 -234.8
N -159.7 129.5 -346.7
C -70.8 30.2 -337.9
C -4.1 -4.8 -221.2
H -131.5 -143.0 348.9
H 25.4 -118.1 429.4
H -55.6 14.7 341.5
H -135.7 -72.4 98.9
H -17.6 -173.8 14.5
H 20.6 117.9 94.2
H 235.9 31.8 110.9
H 228.5 93.2 -54.1
H 220.4 -171.7 32.1
H -145.4 231.3 -26.3
H -255.3 278.7 -242.7
H -51.8 -24.6 -429.4
H 67.4 -85.9 -221.0